Calculated reaction enthalpies from bond strengths (isolated molecules, 298.15 K, bond dissociation enthalpies in kcal/mol, machine-learned potential, ±0.5 kcal/mol)

C1=CC(c2ccccc2)C1 + Cl -> Clc1ccccc1C1C=CC1 + [H][H]; broken C-H in C1=CC(c2ccccc2)C1 112.6, Cl-H in Cl 103.0; formed C-Cl in Clc1ccccc1C1C=CC1 97.4, H-H in [H][H] 104.1; ΔH 215.6 - 201.5 = 14.1 kcal/mol